Electron affinities of radicals (calculated, isolated molecules, 298.15 K, ±0.6 kcal/mol):

radical: anion | electron affinity (kcal/mol)
c1cc(Cc2nccc3c2CC[N]3)cnn1: c1cc(Cc2nccc3c2CC[N-]3)cnn1 | 53.8